# Tautomeric equilibria (computed, gas phase, 298.15 K, from a machine-learned potential, ±0.5 kcal/mol)

tautomer A: tautomer B; ΔH (A to B) (kcal/mol); ΔG (A to B) (kcal/mol)
C=C(O)C1=CCC(CN)=N1: CC(=O)c1ccc(CN)[nH]1; -28.8; -29.2
CC(O)=C1C=CC(CN)=N1: CC(=O)c1ccc(CN)[nH]1; -14.8; -15.2
C=C(O)C1C=CC(CN)=N1: CC(=O)c1ccc(CN)[nH]1; -31.8; -32.4
CC(=O)C1=CCC(CN)=N1: CC(=O)c1ccc(CN)[nH]1; -19.2; -18.9
CC(=O)C1C=CC(CO)=N1: CC(=O)c1ccc(CO)[nH]1; -18.7; -19.2
C=C(O)c1ccc(CO)[nH]1: CC(=O)c1ccc(CO)[nH]1; -15.2; -15.8
CC(O)=C1C=CC(CO)=N1: CC(=O)c1ccc(CO)[nH]1; -13.0; -13.9
C=C(O)C1=CCC(CO)=N1: CC(=O)c1ccc(CO)[nH]1; -27.1; -28.0
C=C(O)C1C=CC(F)=N1: CC(=O)c1ccc(F)[nH]1; -24.6; -25.5
CC(=O)C1C=CC(F)=N1: CC(=O)c1ccc(F)[nH]1; -13.3; -13.5
C=C(O)c1ccc(F)[nH]1: CC(=O)c1ccc(F)[nH]1; -16.0; -16.6
CC(O)=C1C=CC(F)=N1: CC(=O)c1ccc(F)[nH]1; -7.6; -8.5
CC(O)=C1C=CC(N(C)C)=N1: CC(=O)c1ccc(N(C)C)[nH]1; -7.6; -8.2
C=C(O)C1=CCC(N(C)C)=N1: CC(=O)c1ccc(N(C)C)[nH]1; -19.1; -19.7
CC(=O)C1C=CC(N(C)C)=N1: CC(=O)c1ccc(N(C)C)[nH]1; -12.7; -12.7
C=C(O)c1ccc(N(C)C)[nH]1: CC(=O)c1ccc(N(C)C)[nH]1; -17.0; -17.8